Computed acidities (gas phase, 298.15 K, machine-learned potential, ±0.5 kcal/mol):

O=C1CC(C(F)F)C(=O)O1

ion formed: atom | deprotonation enthalpy (kcal/mol)
O=C1C[C-](C(F)F)C(=O)O1: C | 333.8
O=C1[CH-]C(C(F)F)C(=O)O1: C | 342.0

O=C1CC(C2CCC2)C(=O)O1

O=C1C[C-](C2CCC2)C(=O)O1: C | 347.8
O=C1[CH-]C(C2CCC2)C(=O)O1: C | 348.3

O=C1CC(CCO)C(=O)O1

O=C1C[C-](CCO)C(=O)O1: C | 340.9
O=C1[CH-]C(CCO)C(=O)O1: C | 343.3

O=C1CC(CF)C(=O)O1

O=C1C[C-](CF)C(=O)O1: C | 339.7
O=C1[CH-]C(CF)C(=O)O1: C | 344.9